**Computed isomers of C16H28N2 (gas phase, 298.15 K, from a machine-learned potential, ±0.8 kcal/mol)**

isomer	enthalpy above the lowest of these (kcal/mol)
CCC1(CCc2cc(N(C)C)c[nH]2)CCCCC1	0.0
C1C[C@@H]2CC[C@@H]3[C@@H](C[C@@H]3NC[C@H]3CCNC3)[C@H]2C1	16.1
C#C[C@@H]1C[C@H]2CCCN(CNC)[C@@H]2C[C@@H]1C(C)C	32.2